**Computed conformers of CC1(OC[C@@H]2CCCC[C@@H]3[C@@H]4CNCC[C@@H]4N[C@H]23)CC1 (gas phase, atoms numbered as in the SMILES, hydrogens last, machine-learned potential, ±0.4 kJ/mol)**

conformer	shape	relative energy (kJ/mol)
1	C1-C2-O3-C4 -67°; C2-O3-C4-C5 -166°; O3-C4-C5-C6 -179°	0.00
2	C1-C2-O3-C4 68°; C2-O3-C4-C5 171°; O3-C4-C5-C6 61°; hydrogen bond N17-H···O3 2.24 Å	0.04
3	C1-C2-O3-C4 69°; C2-O3-C4-C5 163°; O3-C4-C5-C6 -69°	1.84
4	C1-C2-O3-C4 -77°; C2-O3-C4-C5 174°; O3-C4-C5-C6 -71°	3.36
5	C1-C2-O3-C4 78°; C2-O3-C4-C5 -163°; O3-C4-C5-C6 -174°	4.90